# Conformers, computed (gas phase, atoms numbered as in the SMILES, hydrogens last, ±0.1 kcal/mol)

## CO[N@@]1C[C@@H]1c1ccccc1

| conformer | shape | relative energy (kcal/mol) |
| --- | --- | --- |
| 1 | C1-O2-N3-C4 -165°; C4-C5-C6-C7 136° | 0.00 |
| 2 | C1-O2-N3-C4 151°; C4-C5-C6-C7 67° | 2.07 |

## CN[C@@H]1CC[C@H](S(=O)(=O)Nc2ncn[nH]2)CCS1

| conformer | shape | relative energy (kcal/mol) |
| --- | --- | --- |
| 1 | C1-N2-C3-C4 -173°; C5-C6-S7-O8 -85°; C6-S7-N10-C11 79°; S7-N10-C11-N12 -144°; hydrogen bond N15-H···O8 2.20 Å | 0.00 |
| 2 | C1-N2-C3-C4 -173°; C5-C6-S7-O8 -67°; C6-S7-N10-C11 -79°; S7-N10-C11-N12 140°; hydrogen bond N15-H···O8 2.25 Å | 0.11 |
| 3 | C1-N2-C3-C4 -158°; C5-C6-S7-O8 180°; C6-S7-N10-C11 71°; S7-N10-C11-N12 -135°; hydrogen bond N15-H···O9 2.27 Å | 0.19 |
| 4 | C1-N2-C3-C4 60°; C5-C6-S7-O8 -168°; C6-S7-N10-C11 -71°; S7-N10-C11-N12 137°; hydrogen bond N15-H···O8 2.26 Å | 2.01 |
| 5 | C1-N2-C3-C4 -72°; C5-C6-S7-O8 169°; C6-S7-N10-C11 -78°; S7-N10-C11-N12 143°; hydrogen bond N15-H···O9 2.20 Å | 2.32 |

## CCO[C@@H]1Cc2oc(OCC(C)(C)OC)nc2[C@@H]1NO

| conformer | shape | relative energy (kcal/mol) |
| --- | --- | --- |
| 1 | C1-C2-O3-C4 -178°; C2-O3-C4-C5 -69°; O7-C8-O9-C10 180°; C8-O9-C10-C11 -177°; O9-C10-C11-C12 179° | 0.00 |
| 2 | C1-C2-O3-C4 -74°; C2-O3-C4-C5 -65°; O7-C8-O9-C10 -178°; C8-O9-C10-C11 100°; O9-C10-C11-C12 67° | 0.35 |
| 3 | C1-C2-O3-C4 165°; C2-O3-C4-C5 51°; O7-C8-O9-C10 178°; C8-O9-C10-C11 -174°; O9-C10-C11-C12 -166° | 1.41 |
| 4 | C1-C2-O3-C4 86°; C2-O3-C4-C5 -79°; O7-C8-O9-C10 179°; C8-O9-C10-C11 -106°; O9-C10-C11-C12 -55° | 1.81 |
| 5 | C1-C2-O3-C4 -82°; C2-O3-C4-C5 -90°; O7-C8-O9-C10 -174°; C8-O9-C10-C11 107°; O9-C10-C11-C12 -66° | 1.84 |

## CCO[C@@H]1Cc2oc(OCC(C)(C)OC)nc2[C@H]1NO

| conformer | shape | relative energy (kcal/mol) |
| --- | --- | --- |
| 1 | C1-C2-O3-C4 180°; C2-O3-C4-C5 -77°; O7-C8-O9-C10 -178°; C8-O9-C10-C11 178°; O9-C10-C11-C12 52° | 0.00 |
| 2 | C1-C2-O3-C4 176°; C2-O3-C4-C5 -166°; O7-C8-O9-C10 179°; C8-O9-C10-C11 179°; O9-C10-C11-C12 -167° | 0.01 |
| 3 | C1-C2-O3-C4 81°; C2-O3-C4-C5 -163°; O7-C8-O9-C10 -179°; C8-O9-C10-C11 -177°; O9-C10-C11-C12 -60° | 0.28 |
| 4 | C1-C2-O3-C4 179°; C2-O3-C4-C5 -168°; O7-C8-O9-C10 -180°; C8-O9-C10-C11 -105°; O9-C10-C11-C12 -65° | 0.66 |
| 5 | C1-C2-O3-C4 83°; C2-O3-C4-C5 -162°; O7-C8-O9-C10 -178°; C8-O9-C10-C11 179°; O9-C10-C11-C12 46° | 1.30 |

## CN(C)[C@@H]1CCCC[C@@H](S[C@H]2CCCOCC2)C1

| conformer | shape | relative energy (kcal/mol) |
| --- | --- | --- |
| 1 | C1-N2-C4-C5 51°; C8-C9-S10-C11 -64°; C9-S10-C11-C12 -178° | 0.00 |
| 2 | C1-N2-C4-C5 52°; C8-C9-S10-C11 -71°; C9-S10-C11-C12 162° | 0.20 |
| 3 | C1-N2-C4-C5 -75°; C8-C9-S10-C11 176°; C9-S10-C11-C12 62° | 0.57 |
| 4 | C1-N2-C4-C5 -171°; C8-C9-S10-C11 -99°; C9-S10-C11-C12 -70° | 1.03 |
| 5 | C1-N2-C4-C5 51°; C8-C9-S10-C11 83°; C9-S10-C11-C12 176° | 1.62 |

## CN(C)[C@@H]1CCCC[C@H](S[C@@H]2CCCOCC2)C1

| conformer | shape | relative energy (kcal/mol) |
| --- | --- | --- |
| 1 | C1-N2-C4-C5 -164°; C8-C9-S10-C11 75°; C9-S10-C11-C12 -153° | 0.00 |
| 2 | C1-N2-C4-C5 56°; C8-C9-S10-C11 95°; C9-S10-C11-C12 -62° | 1.21 |
| 3 | C1-N2-C4-C5 -70°; C8-C9-S10-C11 178°; C9-S10-C11-C12 -64° | 1.44 |
| 4 | C1-N2-C4-C5 69°; C8-C9-S10-C11 63°; C9-S10-C11-C12 176° | 1.54 |
| 5 | C1-N2-C4-C5 -43°; C8-C9-S10-C11 77°; C9-S10-C11-C12 -155° | 1.60 |